Enthalpies of isomers, computed (isolated molecules, 298.15 K):

C9H7N5O3 (±0.3 kcal/mol):

{"isomer": "O=C(O)c1[nH]c(/N=C/c2cncnn2)cc1O", "delta_h_relative_to_the_lowest_isomer_listed_kcal_per_mol": 0.0}
{"isomer": "O=C(O)c1[nH]c(/N=C\\c2cncnn2)cc1O", "delta_h_relative_to_the_lowest_isomer_listed_kcal_per_mol": 8.6}

C11H18N4O4 (±0.3 kcal/mol):

{"isomer": "OCCc1c[nH]nc1[C@H](OC/C=N/O)O[C@@H]1CCN1", "delta_h_relative_to_the_lowest_isomer_listed_kcal_per_mol": 0.0}
{"isomer": "OCCc1c[nH]nc1[C@H](OC/C=N\\O)O[C@@H]1CCN1", "delta_h_relative_to_the_lowest_isomer_listed_kcal_per_mol": 3.5}
{"isomer": "OCCc1c[nH]nc1[C@H](OC/C=N/O)O[C@H]1CCN1", "delta_h_relative_to_the_lowest_isomer_listed_kcal_per_mol": 4.0}
{"isomer": "OCCc1c[nH]nc1[C@H](OC/C=N\\O)O[C@H]1CCN1", "delta_h_relative_to_the_lowest_isomer_listed_kcal_per_mol": 5.3}

C8H10O5 (±0.2 kcal/mol):

{"isomer": "COC(=O)[C@H](O)/C=C/C(=O)C(C)=O", "delta_h_relative_to_the_lowest_isomer_listed_kcal_per_mol": 0.0}
{"isomer": "COC(=O)[C@H](O)/C=C\\C(=O)C(C)=O", "delta_h_relative_to_the_lowest_isomer_listed_kcal_per_mol": 2.3}

C6H9F2NO (±0.5 kcal/mol):

{"isomer": "CC(=O)N[C@H]1C[C@@H]1C(F)F", "delta_h_relative_to_the_lowest_isomer_listed_kcal_per_mol": 0.0}
{"isomer": "C=C(C)C/C(=N\\O)C(F)F", "delta_h_relative_to_the_lowest_isomer_listed_kcal_per_mol": 40.1}
{"isomer": "C=C(C)[C@H](CC(F)F)N=O", "delta_h_relative_to_the_lowest_isomer_listed_kcal_per_mol": 54.6}

C4H9N3O2 (±0.19 kcal/mol):

{"isomer": "NN[C@H]1OCN[C@@H]1C=O", "delta_h_relative_to_the_lowest_isomer_listed_kcal_per_mol": 0.0}
{"isomer": "NN[C@H]1OCN[C@H]1C=O", "delta_h_relative_to_the_lowest_isomer_listed_kcal_per_mol": 1.8}

C17H18N2 (±0.8 kcal/mol):

{"isomer": "Cc1cc2ncncc2c2cccc(C(C)(C)C)c12", "delta_h_relative_to_the_lowest_isomer_listed_kcal_per_mol": 0.0}
{"isomer": "C(=C\\C1CCC1)/c1cc2ccnnc2c2c1CCC2", "delta_h_relative_to_the_lowest_isomer_listed_kcal_per_mol": 41.9}